Calculated electron affinities of radicals (isolated molecules, 298.15 K, machine-learned potential, ±0.4 kcal/mol)

| radical | anion | electron affinity (kcal/mol) |
| --- | --- | --- |
| N#C[C](Br)CO | N#C[C-](Br)CO | 53.0 |
| N#CC(Br)C[O] | N#CC(Br)C[O-] | 68.5 |
| N#C[CH]CC(Br)C(F)F | N#C[CH-]CC(Br)C(F)F | 50.1 |
| N#C[CH]CC(Br)Oc1ccccc1 | N#C[CH-]CC(Br)Oc1ccccc1 | 47.8 |